Computed bond strengths (isolated molecules, 298.15 K, some bonds left out, from a machine-learned potential, ±0.5 kcal/mol):

**COc1cc(Br)oc1O**

bond: radicals formed, bond dissociation enthalpy (kcal/mol)
C-O: methyl radical ([CH3]) + [O]c1cc(Br)oc1O, 48.5
O-H: COc1cc(Br)oc1[O] + hydrogen atom ([H]), 58.3
C-Br: COc1c[c]oc1O + bromine atom ([Br]), 85.4
C-H: [CH2]Oc1cc(Br)oc1O + hydrogen atom ([H]), 97.0
C-O: methoxy radical (C[O]) + Oc1[c]cc(Br)o1, 102.9
C-O: COc1[c]oc(Br)c1 + hydroxyl radical ([OH]), 114.8
C-H: COc1[c]c(Br)oc1O + hydrogen atom ([H]), 120.8

**CSC(O)C(=O)OCC(C)(C)C**

C-S: C[S] + CC(C)(C)COC(=O)[CH]O, 58.3
C-S: methyl radical ([CH3]) + CC(C)(C)COC(=O)C(O)[S], 75.3
C-O: CS[CH]C(=O)OCC(C)(C)C + hydroxyl radical ([OH]), 82.2
C-H: CS[C](O)C(=O)OCC(C)(C)C + hydrogen atom ([H]), 83.8
C-C: CS[CH]O + CC(C)(C)CO[C]=O, 85.8
C-C: CSC(O)C(=O)OC[C](C)C + methyl radical ([CH3]), 87.2
C-O: CSC(O)C([O])=O + [CH2]C(C)(C)C, 88.1
C-C: [CH2]OC(=O)C(O)SC + tert-butyl radical (C[C](C)C), 88.4
C-H: [CH2]SC(O)C(=O)OCC(C)(C)C + hydrogen atom ([H]), 95.1
C-H: CSC(O)C(=O)O[CH]C(C)(C)C + hydrogen atom ([H]), 99.0
C-O: CSC(O)[C]=O + CC(C)(C)C[O], 101.1
C-H: [CH2]C(C)(C)COC(=O)C(O)SC + hydrogen atom ([H]), 102.9
O-H: CSC([O])C(=O)OCC(C)(C)C + hydrogen atom ([H]), 105.8

**CC(C)(C)c1cc2cccc(C(C)(C)C)c2[nH]1**

C-C: methyl radical ([CH3]) + C[C](C)c1cc2cccc(C(C)(C)C)c2[nH]1, 74.0
C-C: C[C](C)c1cccc2cc(C(C)(C)C)[nH]c12 + methyl radical ([CH3]), 75.6
N-H: CC(C)(C)C1=Cc2cccc(C(C)(C)C)c2[N]1 + hydrogen atom ([H]), 89.2
C-C: CC(C)(C)c1cc2ccc[c]c2[nH]1 + tert-butyl radical (C[C](C)C), 98.5
C-H: [CH2]C(C)(C)c1cccc2cc(C(C)(C)C)[nH]c12 + hydrogen atom ([H]), 100.0
C-H: [CH2]C(C)(C)c1cc2cccc(C(C)(C)C)c2[nH]1 + hydrogen atom ([H]), 101.9
C-C: tert-butyl radical (C[C](C)C) + CC(C)(C)c1cccc2c[c][nH]c12, 107.9
C-H: CC(C)(C)c1cc2cc[c]c(C(C)(C)C)c2[nH]1 + hydrogen atom ([H]), 111.2
C-H: CC(C)(C)c1cc2c[c]cc(C(C)(C)C)c2[nH]1 + hydrogen atom ([H]), 112.7
C-H: CC(C)(C)c1cc2[c]ccc(C(C)(C)C)c2[nH]1 + hydrogen atom ([H]), 113.2
C-H: CC(C)(C)c1[c]c2cccc(C(C)(C)C)c2[nH]1 + hydrogen atom ([H]), 119.4

**COC(=O)c1cccc(C(F)(F)F)c1C**

C-O: methyl radical ([CH3]) + Cc1c(C([O])=O)cccc1C(F)(F)F, 86.5
C-H: [CH2]c1c(C(=O)OC)cccc1C(F)(F)F + hydrogen atom ([H]), 89.9
C-H: [CH2]OC(=O)c1cccc(C(F)(F)F)c1C + hydrogen atom ([H]), 99.1
C-C: COC(=O)c1[c]c(C(F)(F)F)ccc1 + methyl radical ([CH3]), 101.6
C-C: CO[C]=O + Cc1[c]cccc1C(F)(F)F, 103.8
C-C: COC(=O)c1ccc[c]c1C + F[C](F)F, 107.5
C-H: COC(=O)c1[c]ccc(C(F)(F)F)c1C + hydrogen atom ([H]), 113.1
C-H: COC(=O)c1cc[c]c(C(F)(F)F)c1C + hydrogen atom ([H]), 113.5
C-H: COC(=O)c1c[c]cc(C(F)(F)F)c1C + hydrogen atom ([H]), 113.8
C-F: COC(=O)c1cccc([C](F)F)c1C + fluorine atom ([F]), 120.4

**C#Cc1nc(C(=O)O)cs1**

C-C: C#Cc1n[c]cs1 + O=[C]O, 107.8
C-O: C#Cc1nc([C]=O)cs1 + hydroxyl radical ([OH]), 110.9
O-H: C#Cc1nc(C([O])=O)cs1 + hydrogen atom ([H]), 111.7
C-H: C#Cc1nc(C(=O)O)[c]s1 + hydrogen atom ([H]), 120.7
C-H: [C]#Cc1nc(C(=O)O)cs1 + hydrogen atom ([H]), 132.3
C-C: [C]#C + O=C(O)c1cs[c]n1, 138.0

**NCC(=O)Cl**

C-H: N[CH]C(=O)Cl + hydrogen atom ([H]), 78.1
C-C: [CH2]N + O=[C]Cl, 80.7
C-N: amino radical ([NH2]) + [CH2]C(=O)Cl, 82.5
C-Cl: NC[C]=O + chlorine atom ([Cl]), 84.4
N-H: [NH]CC(=O)Cl + hydrogen atom ([H]), 102.0

**COC(=O)c1cc2cccc(C(F)(F)F)c2[nH]1**

C-O: methyl radical ([CH3]) + [O]C(=O)c1cc2cccc(C(F)(F)F)c2[nH]1, 90.3
C-H: [CH2]OC(=O)c1cc2cccc(C(F)(F)F)c2[nH]1 + hydrogen atom ([H]), 99.4
N-H: COC(=O)C1=Cc2cccc(C(F)(F)F)c2[N]1 + hydrogen atom ([H]), 100.0
C-O: methoxy radical (C[O]) + O=[C]c1cc2cccc(C(F)(F)F)c2[nH]1, 101.6
C-C: COC(=O)c1cc2ccc[c]c2[nH]1 + F[C](F)F, 112.0
C-H: COC(=O)c1cc2[c]ccc(C(F)(F)F)c2[nH]1 + hydrogen atom ([H]), 113.6
C-H: COC(=O)c1cc2c[c]cc(C(F)(F)F)c2[nH]1 + hydrogen atom ([H]), 113.8
C-H: COC(=O)c1cc2cc[c]c(C(F)(F)F)c2[nH]1 + hydrogen atom ([H]), 114.4
C-C: CO[C]=O + FC(F)(F)c1cccc2c[c][nH]c12, 116.1
C-F: COC(=O)c1cc2cccc([C](F)F)c2[nH]1 + fluorine atom ([F]), 118.4
C-H: COC(=O)c1[c]c2cccc(C(F)(F)F)c2[nH]1 + hydrogen atom ([H]), 121.0